Geometry and vibrations of CCO[C@H](F)C(=O)c1cc(CC(=O)O)ccc1Sc1ncon1, C14H13FN2O5S (computed, isolated molecules, Å, at the energy minimum):

Vibrational wavenumbers, cm⁻¹: 8, 16, 32, 34, 37, 40, 65, 66, 72, 88, 115, 127, 149, 158, 202, 240, 252, 265, 275, 283, 314, 372, 380, 390, 431, 438, 446, 487, 503, 551, 570, 608, 614, 639, 647, 683, 706, 717, 747, 780, 798, 825, 847, 892, 901, 909, 910, 922, 946, 967, 969, 982, 987, 1034, 1062, 1075, 1117, 1131, 1155, 1156, 1162, 1189, 1195, 1226, 1237, 1263, 1288, 1306, 1310, 1319, 1324, 1331, 1364, 1377, 1385, 1413, 1439, 1451, 1463, 1486, 1494, 1510, 1514, 1532, 1577, 1609, 1646, 1756, 1820, 3028, 3054, 3065, 3082, 3084, 3135, 3142, 3150, 3186, 3206, 3212, 3275, 3767
Zero-point energy: 690.9 kJ/mol
Entropy at 298.15 K (vibrations below 60 cm^-1 counted as 60): 663.8 J/(mol K)
Rotational constants (GHz): 0.305, 0.166, 0.124

36
CCO[C@H](F)C(=O)c1cc(CC(=O)O)ccc1Sc1ncon1
H 3.190 1.136 0.545
C -0.630 -1.325 -1.705
N -2.570 -0.195 2.849
H -1.626 3.385 1.761
O 3.151 3.964 -0.947
H 0.204 -3.654 -2.473
C 3.013 2.779 -0.802
H 3.253 2.414 -2.618
H 2.935 -2.905 -1.310
C -1.354 -0.682 -0.515
C 2.168 -3.630 -1.574
H -5.172 -1.742 3.872
H 1.209 0.033 -0.474
F -0.236 -0.347 -2.607
S -3.360 1.416 0.825
C -4.501 -1.096 3.334
O -2.368 -1.220 -0.134
C -1.590 1.511 0.742
O 3.105 1.896 -1.817
O 0.458 -2.017 -1.249
C 2.676 2.094 0.499
H -1.342 -1.967 -2.228
H 0.820 3.728 1.634
H 1.862 -4.157 -0.673
H 1.283 -2.395 -3.105
C 0.589 0.765 0.023
C -0.999 2.651 1.276
C 0.989 -2.940 -2.208
C 0.376 2.839 1.206
H 3.021 2.733 1.306
H 2.596 -4.349 -2.271
O -3.221 -1.117 3.692
C -3.541 0.241 2.094
N -4.784 -0.291 2.366
C 1.183 1.888 0.592
C -0.788 0.555 0.092